## Isomers of C5H5NO, computed (gas phase, 298.15 K, ±0.7 kJ/mol)

| isomer | relative enthalpy (kJ/mol) |
| --- | --- |
| N#C/C=C\CC=O | 0 |
| N#C/C=C/CC=O | 5 |